Effects of one substituent (computed, isolated molecules, 298.15 K, ±2 kJ/mol):

Bond dissociation enthalpy

substituent	molecule	product	bond dissociation enthalpy (kJ/mol)
vinyl	C=CCC(O)CC(=O)OC	C=C[CH]C(O)CC(=O)OC + [H]	374
phenyl	COC(=O)CC(O)Cc1ccccc1	COC(=O)CC(O)[CH]c1ccccc1 + [H]	377
ethynyl	C#CCC(O)CC(=O)OC	C#C[CH]C(O)CC(=O)OC + [H]	380
formyl	COC(=O)CC(O)CC=O	COC(=O)CC(O)[CH]C=O + [H]	385
amino	COC(=O)CC(O)CN	COC(=O)CC(O)[CH]N + [H]	386
dimethylamino	COC(=O)CC(O)CN(C)C	COC(=O)CC(O)[CH]N(C)C + [H]	388
acetyl	COC(=O)CC(O)CC(C)=O	COC(=O)CC(O)[CH]C(C)=O + [H]	391
cyano	COC(=O)CC(O)CC#N	COC(=O)CC(O)[CH]C#N + [H]	394
acetamido	COC(=O)CC(O)CNC(C)=O	COC(=O)CC(O)[CH]NC(C)=O + [H]	394
methylthio	COC(=O)CC(O)CSC	COC(=O)CC(O)[CH]SC + [H]	394
hydroxy	COC(=O)CC(O)CO	COC(=O)CC(O)[CH]O + [H]	399
methoxycarbonyl	COC(=O)CC(O)CC(=O)OC	COC(=O)[CH]C(O)CC(=O)OC + [H]	400
carboxy	COC(=O)CC(O)CC(=O)O	COC(=O)CC(O)[CH]C(=O)O + [H]	400
mercapto	COC(=O)CC(O)CS	COC(=O)CC(O)[CH]S + [H]	402
methoxy	COCC(O)CC(=O)OC	CO[CH]C(O)CC(=O)OC + [H]	405
carbamoyl	COC(=O)CC(O)CC(N)=O	COC(=O)CC(O)[CH]C(N)=O + [H]	406
nitro	COC(=O)CC(O)C[N+](=O)[O-]	COC(=O)CC(O)[CH][N+](=O)[O-] + [H]	410
cyclopropyl	COC(=O)CC(O)CC1CC1	COC(=O)CC(O)[CH]C1CC1 + [H]	412
chloro	COC(=O)CC(O)CCl	COC(=O)CC(O)[CH]Cl + [H]	415
methyl	CCC(O)CC(=O)OC	C[CH]C(O)CC(=O)OC + [H]	416
tert-butyl	COC(=O)CC(O)CC(C)(C)C	COC(=O)CC(O)[CH]C(C)(C)C + [H]	418
bromo	COC(=O)CC(O)CBr	COC(=O)CC(O)[CH]Br + [H]	419
isopropyl	COC(=O)CC(O)CC(C)C	COC(=O)CC(O)[CH]C(C)C + [H]	420
benzyl	COC(=O)CC(O)CCc1ccccc1	COC(=O)CC(O)[CH]Cc1ccccc1 + [H]	420
ethyl	CCCC(O)CC(=O)OC	CC[CH]C(O)CC(=O)OC + [H]	421
acetoxy	COC(=O)CC(O)COC(C)=O	COC(=O)CC(O)[CH]OC(C)=O + [H]	422
hydroxymethyl	COC(=O)CC(O)CCO	COC(=O)CC(O)[CH]CO + [H]	424
fluoro	COC(=O)CC(O)CF	COC(=O)CC(O)[CH]F + [H]	425
aminomethyl	COC(=O)CC(O)CCN	COC(=O)CC(O)[CH]CN + [H]	425
methylsulfonyl	COC(=O)CC(O)CS(C)(=O)=O	COC(=O)CC(O)[CH]S(C)(=O)=O + [H]	429
trifluoromethyl	COC(=O)CC(O)CC(F)(F)F	COC(=O)CC(O)[CH]C(F)(F)F + [H]	430
H	COC(=O)CC(C)O	[CH2]C(O)CC(=O)OC + [H]	431

Proton affinity

substituent	molecule	product	proton affinity (kJ/mol)
nitro	N#Cc1cnc([N+](=O)[O-])cn1	N#Cc1c[nH+]c([N+](=O)[O-])cn1	774
fluoro	N#Cc1cnc(F)cn1	N#Cc1c[nH+]c(F)cn1	779
trifluoromethyl	N#Cc1cnc(C(F)(F)F)cn1	N#Cc1c[nH+]c(C(F)(F)F)cn1	787
chloro	N#Cc1cnc(Cl)cn1	N#Cc1c[nH+]c(Cl)cn1	803
bromo	N#Cc1cnc(Br)cn1	N#Cc1c[nH+]c(Br)cn1	809
methylsulfonyl	CS(=O)(=O)c1cnc(C#N)cn1	CS(=O)(=O)c1cnc(C#N)c[nH+]1	810
hydroxy	N#Cc1cnc(O)cn1	N#Cc1c[nH+]c(O)cn1	813
formyl	N#Cc1cnc(C=O)cn1	N#Cc1c[nH+]c(C=O)cn1	814
H	N#Cc1cnccn1	N#Cc1c[nH+]ccn1	824
carboxy	N#Cc1cnc(C(=O)O)cn1	N#Cc1c[nH+]c(C(=O)O)cn1	824
mercapto	N#Cc1cnc(S)cn1	N#Cc1c[nH+]c(S)cn1	826
carbamoyl	N#Cc1cnc(C(N)=O)cn1	N#Cc1c[nH+]c(C(N)=O)cn1	829
ethynyl	C#Cc1cnc(C#N)cn1	C#Cc1cnc(C#N)c[nH+]1	834
methoxy	COc1cnc(C#N)cn1	COc1cnc(C#N)c[nH+]1	834
acetyl	CC(=O)c1cnc(C#N)cn1	CC(=O)c1cnc(C#N)c[nH+]1	835
methylthio	CSc1cnc(C#N)cn1	CSc1cnc(C#N)c[nH+]1	844
vinyl	C=Cc1cnc(C#N)cn1	C=Cc1cnc(C#N)c[nH+]1	846
methoxycarbonyl	COC(=O)c1cnc(C#N)cn1	COC(=O)c1cnc(C#N)c[nH+]1	847
acetoxy	CC(=O)Oc1cnc(C#N)cn1	CC(=O)Oc1cnc(C#N)c[nH+]1	850
ethyl	CCc1cnc(C#N)cn1	CCc1cnc(C#N)c[nH+]1	851
amino	N#Cc1cnc(N)cn1	N#Cc1c[nH+]c(N)cn1	851
cyclopropyl	N#Cc1cnc(C2CC2)cn1	N#Cc1c[nH+]c(C2CC2)cn1	856
isopropyl	CC(C)c1cnc(C#N)cn1	CC(C)c1cnc(C#N)c[nH+]1	856
hydroxymethyl	N#Cc1cnc(CO)cn1	N#Cc1c[nH+]c(CO)cn1	861
phenyl	N#Cc1cnc(-c2ccccc2)cn1	N#Cc1c[nH+]c(-c2ccccc2)cn1	865
tert-butyl	CC(C)(C)c1cnc(C#N)cn1	CC(C)(C)c1cnc(C#N)c[nH+]1	865
benzyl	N#Cc1cnc(Cc2ccccc2)cn1	N#Cc1c[nH+]c(Cc2ccccc2)cn1	877
dimethylamino	CN(C)c1cnc(C#N)cn1	CN(C)c1cnc(C#N)c[nH+]1	885
aminomethyl	N#Cc1cnc(CN)cn1	N#Cc1c[nH+]c(CN)cn1	886